**Bond dissociation enthalpy by substituent (calculated, isolated molecules, 298.15 K, machine-learned potential, ±0.02 eV)**

| substituent | molecule | product | bond dissociation enthalpy (eV) |
| --- | --- | --- | --- |
| hydroxymethyl | COC(=O)CC(C)CCO | COC(=O)C[C](C)CCO + [H] | 4.163 |
| hydroxy | COC(=O)CC(C)CO | COC(=O)C[C](C)CO + [H] | 4.205 |
| H | COC(=O)CC(C)C | COC(=O)C[C](C)C + [H] | 4.210 |
| benzyl | COC(=O)CC(C)CCc1ccccc1 | COC(=O)C[C](C)CCc1ccccc1 + [H] | 4.218 |
| dimethylamino | COC(=O)CC(C)CN(C)C | COC(=O)C[C](C)CN(C)C + [H] | 4.229 |
| nitro | COC(=O)CC(C)C[N+](=O)[O-] | COC(=O)C[C](C)C[N+](=O)[O-] + [H] | 4.232 |
| vinyl | C=CCC(C)CC(=O)OC | C=CC[C](C)CC(=O)OC + [H] | 4.243 |
| formyl | COC(=O)CC(C)CC=O | COC(=O)C[C](C)CC=O + [H] | 4.243 |
| carboxy | COC(=O)CC(C)CC(=O)O | COC(=O)C[C](C)CC(=O)O + [H] | 4.250 |
| fluoro | COC(=O)CC(C)CF | COC(=O)C[C](C)CF + [H] | 4.254 |
| acetoxy | COC(=O)CC(C)COC(C)=O | COC(=O)C[C](C)COC(C)=O + [H] | 4.255 |
| ethynyl | C#CCC(C)CC(=O)OC | C#CC[C](C)CC(=O)OC + [H] | 4.288 |

| substituent | molecule | product | bond dissociation enthalpy (eV) |
| --- | --- | --- | --- |
| propynyl | CC#CCSSCC | CC#C[CH]SSCC + [H] | 3.678 |
| formyl | CCSSCC=O | CCSS[CH]C=O + [H] | 3.719 |
| 4-(trifluoromethyl)phenyl | CCSSCc1ccc(C(F)(F)F)cc1 | CCSS[CH]c1ccc(C(F)(F)F)cc1 + [H] | 3.739 |
| carboxy | CCSSCC(=O)O | CCSS[CH]C(=O)O + [H] | 3.795 |
| silyl | CCSSC[SiH3] | CCSS[CH][SiH3] + [H] | 3.910 |
| H | CCSSC | [CH2]SSCC + [H] | 4.127 |